Calculated positions (Å) and forces (meV/Å, ±9), a distorted molecule. Atoms in the order of the SMILES, hydrogens last

COS(=O)(=O)OCOC(F)(F)F

Energy above the relaxed shape: 6542 meV

17
positions, forces
C 2.299 -0.634 -0.106 12995 -13203 4229
O 1.266 -1.204 0.379 -8214 -6335 3526
S 0.001 -1.868 -0.591 4132 2005 -1097
O -1.010 -2.582 0.099 1520 -810 271
O 0.738 -2.171 -1.785 -1845 -672 1182
O -0.703 -0.499 -0.868 2142 -584 -4180
C -1.517 -0.091 0.044 -6652 2600 2850
O -1.722 1.355 -0.091 -6818 -6518 -2508
C -0.993 2.145 0.487 -7218 6251 6718
F 0.087 1.983 0.163 15381 -1587 -2690
F -1.049 2.242 1.905 -125 -1465 -795
F -1.357 3.373 0.184 -1049 1897 -906
H 2.010 0.049 -0.478 -5286 16617 -9088
H 3.040 -1.227 -0.925 -2175 1015 2128
H 2.965 -0.409 0.760 -394 -26 -718
H -1.228 -0.319 1.005 1339 -18 2315
H -2.629 -0.522 0.105 2269 834 -1239

Bond to hydrogen, length, relaxed length, force on H away from its neighbour:
C1–H13 0.830 1.087 19595
C1–H14 1.254 1.085 -3156
C1–H15 1.115 1.083 -798
C7–H16 1.029 1.088 2542
C7–H17 1.194 1.083 -2477